Conformers of C#C[C@@H]1COC[C@@H]1S(=O)(=O)N(C(=O)O)[C@H]1CCCC[C@@H](C)CC1 (calculated, isolated molecules, atoms numbered as in the SMILES, hydrogens last, ±0.4 kJ/mol)

conformer,shape,ΔE (kJ/mol)
1,C6-C7-S8-O9 -35°; C7-S8-N11-C12 108°; S8-N11-C12-O13 177°; N11-C12-O14-H31 7°; S8-N11-C15-C16 118°; hydrogen bond O14-H···O10 1.68 Å,0.0
2,C6-C7-S8-O9 167°; C7-S8-N11-C12 77°; S8-N11-C12-O13 161°; N11-C12-O14-H31 177°; S8-N11-C15-C16 138°,0.5
3,C6-C7-S8-O9 -35°; C7-S8-N11-C12 77°; S8-N11-C12-O13 157°; N11-C12-O14-H31 177°; S8-N11-C15-C16 -67°,5.4
4,C6-C7-S8-O9 156°; C7-S8-N11-C12 73°; S8-N11-C12-O13 155°; N11-C12-O14-H31 176°; S8-N11-C15-C16 -64°,12.4
5,C6-C7-S8-O9 -173°; C7-S8-N11-C12 81°; S8-N11-C12-O13 156°; N11-C12-O14-H31 176°; S8-N11-C15-C16 133°,16.4